# Tautomeric equilibria, computed (gas phase, 298.15 K, ±0.014 to 0.03 eV)

{"tautomer_a": "CSC(=O)C=C(O)CCCO", "tautomer_b": "CSC(O)=CC(=O)CCCO", "delta_h_a_to_b_ev": 0.249, "delta_g_a_to_b_ev": 0.246}
{"tautomer_a": "CSC(=O)CC(O)=CCCO", "tautomer_b": "CSC(O)=CC(=O)CCCO", "delta_h_a_to_b_ev": -0.120, "delta_g_a_to_b_ev": -0.115}
{"tautomer_a": "CSC(=O)CC(=O)CCCO", "tautomer_b": "CSC(O)=CC(=O)CCCO", "delta_h_a_to_b_ev": 0.107, "delta_g_a_to_b_ev": 0.184}
{"tautomer_a": "CSC(O)=CC(O)=CCCO", "tautomer_b": "CSC(O)=CC(=O)CCCO", "delta_h_a_to_b_ev": -0.689, "delta_g_a_to_b_ev": -0.673}
{"tautomer_a": "CC(=O)CN=C(O)c1cccc(CN)c1", "tautomer_b": "CC(=O)CNC(=O)c1cccc(CN)c1", "delta_h_a_to_b_ev": -0.583, "delta_g_a_to_b_ev": -0.639}
{"tautomer_a": "C=C(O)CN=C(O)c1cccc(CN)c1", "tautomer_b": "CC(=O)CNC(=O)c1cccc(CN)c1", "delta_h_a_to_b_ev": -1.141, "delta_g_a_to_b_ev": -1.201}
{"tautomer_a": "CC(O)=CN=C(O)c1cccc(CN)c1", "tautomer_b": "CC(=O)CNC(=O)c1cccc(CN)c1", "delta_h_a_to_b_ev": -0.756, "delta_g_a_to_b_ev": -0.801}
{"tautomer_a": "CC(O)=CNC(=O)c1cccc(CN)c1", "tautomer_b": "CC(=O)CNC(=O)c1cccc(CN)c1", "delta_h_a_to_b_ev": -0.289, "delta_g_a_to_b_ev": -0.357}
{"tautomer_a": "CC=C(O)CC=O", "tautomer_b": "CCC(=O)C=CO", "delta_h_a_to_b_ev": -0.581, "delta_g_a_to_b_ev": -0.549}
{"tautomer_a": "CCC(O)=CC=O", "tautomer_b": "CCC(=O)C=CO", "delta_h_a_to_b_ev": -0.035, "delta_g_a_to_b_ev": -0.041}
{"tautomer_a": "CC=C(O)C=CO", "tautomer_b": "CCC(=O)C=CO", "delta_h_a_to_b_ev": -0.714, "delta_g_a_to_b_ev": -0.679}
{"tautomer_a": "CCC(=O)CC=O", "tautomer_b": "CCC(=O)C=CO", "delta_h_a_to_b_ev": -0.198, "delta_g_a_to_b_ev": -0.146}
{"tautomer_a": "C(Nc1ccccc1)=C1CCCCCNC1", "tautomer_b": "C(=Nc1ccccc1)C1CCCCCNC1", "delta_h_a_to_b_ev": 0.000, "delta_g_a_to_b_ev": 0.012}